Conformers, computed (isolated molecules, atoms numbered as in the SMILES, hydrogens last, from a machine-learned potential, ±0.4 kJ/mol)

CC(=O)O[C@@H]1COC(=O)[C@@H]1C(F)(F)F

conformer	shape	relative energy (kJ/mol)
1	C1-C2-O4-C5 -179°; C2-O4-C5-C6 -81°; C8-C10-C11-F12 74°	0.00
2	C1-C2-O4-C5 -179°; C2-O4-C5-C6 -167°; C8-C10-C11-F12 -61°	1.60
3	C1-C2-O4-C5 -178°; C2-O4-C5-C6 -74°; C8-C10-C11-F12 174°	7.05

CC(=O)O[C@@H]1COC(=O)[C@H]1C(F)(F)F

conformer	shape	relative energy (kJ/mol)
1	C1-C2-O4-C5 -180°; C2-O4-C5-C6 -77°; C8-C10-C11-F12 59°	0.00
2	C1-C2-O4-C5 -177°; C2-O4-C5-C6 -71°; C8-C10-C11-F12 54°	2.81
3	C1-C2-O4-C5 180°; C2-O4-C5-C6 -171°; C8-C10-C11-F12 -64°	3.03
4	C1-C2-O4-C5 -179°; C2-O4-C5-C6 61°; C8-C10-C11-F12 178°	10.44